# Conformers (computed, isolated molecules, atoms numbered as in the SMILES, hydrogens last, from a machine-learned potential, ±0.1 kcal/mol)

## O=C(/C=C/c1ccco1)OCc1ccc(Cl)cc1

conformer: shape | energy above the lowest (kcal/mol)
1: O1-C2-C3-C4 0°; C3-C4-C5-C6 -180°; O1-C2-O10-C11 2°; C2-O10-C11-C12 85°; O10-C11-C12-C13 84° | 0.00
2: O1-C2-C3-C4 1°; C3-C4-C5-C6 -179°; O1-C2-O10-C11 -2°; C2-O10-C11-C12 -81°; O10-C11-C12-C13 -74° | 0.07
3: O1-C2-C3-C4 -176°; C3-C4-C5-C6 -179°; O1-C2-O10-C11 3°; C2-O10-C11-C12 86°; O10-C11-C12-C13 -92° | 0.75
4: O1-C2-C3-C4 0°; C3-C4-C5-C6 179°; O1-C2-O10-C11 0°; C2-O10-C11-C12 -180°; O10-C11-C12-C13 -84° | 0.79
5: O1-C2-C3-C4 1°; C3-C4-C5-C6 -179°; O1-C2-O10-C11 1°; C2-O10-C11-C12 180°; O10-C11-C12-C13 128° | 0.84

## O=C(/C=C/c1ccco1)OCc1ccncc1

1: O1-C2-C3-C4 0°; C3-C4-C5-C6 180°; O1-C2-O10-C11 -2°; C2-O10-C11-C12 -85°; O10-C11-C12-C13 -83° | 0.00
2: O1-C2-C3-C4 0°; C3-C4-C5-C6 -179°; O1-C2-O10-C11 -1°; C2-O10-C11-C12 177°; O10-C11-C12-C13 121° | 0.57
3: O1-C2-C3-C4 0°; C3-C4-C5-C6 180°; O1-C2-O10-C11 0°; C2-O10-C11-C12 -180°; O10-C11-C12-C13 -89° | 0.69
4: O1-C2-C3-C4 -175°; C3-C4-C5-C6 -177°; O1-C2-O10-C11 3°; C2-O10-C11-C12 87°; O10-C11-C12-C13 -92° | 0.78
5: O1-C2-C3-C4 179°; C3-C4-C5-C6 -180°; O1-C2-O10-C11 0°; C2-O10-C11-C12 -179°; O10-C11-C12-C13 53° | 1.12

## O=C(/C=C\c1ccco1)OCc1ccncc1

1: O1-C2-C3-C4 0°; C3-C4-C5-C6 0°; O1-C2-O10-C11 -1°; C2-O10-C11-C12 -89°; O10-C11-C12-C13 -91° | 0.00
2: O1-C2-C3-C4 -4°; C3-C4-C5-C6 1°; O1-C2-O10-C11 0°; C2-O10-C11-C12 -91°; O10-C11-C12-C13 84° | 0.05
3: O1-C2-C3-C4 117°; C3-C4-C5-C6 -25°; O1-C2-O10-C11 -4°; C2-O10-C11-C12 -85°; O10-C11-C12-C13 -78° | 2.55
4: O1-C2-C3-C4 -134°; C3-C4-C5-C6 -161°; O1-C2-O10-C11 9°; C2-O10-C11-C12 166°; O10-C11-C12-C13 167° | 2.62

## O=C(/C=C/c1cccs1)OCB(O)O

1: O1-C2-C3-C4 1°; C3-C4-C5-C6 -177°; O1-C2-O10-C11 -6°; C2-O10-C11-B12 73°; O10-C11-B12-O13 -53°; hydrogen bond O13-H···O1 1.87 Å | 0.00
2: O1-C2-C3-C4 0°; C3-C4-C5-C6 -3°; O1-C2-O10-C11 5°; C2-O10-C11-B12 -74°; O10-C11-B12-O13 54°; hydrogen bond O13-H···O1 1.89 Å | 1.09
3: O1-C2-C3-C4 178°; C3-C4-C5-C6 178°; O1-C2-O10-C11 5°; C2-O10-C11-B12 -76°; O10-C11-B12-O13 56°; hydrogen bond O13-H···O1 1.91 Å | 4.10
4: O1-C2-C3-C4 -177°; C3-C4-C5-C6 179°; O1-C2-O10-C11 1°; C2-O10-C11-B12 -177°; O10-C11-B12-O13 -176° | 4.29
5: O1-C2-C3-C4 178°; C3-C4-C5-C6 -2°; O1-C2-O10-C11 1°; C2-O10-C11-B12 -49°; O10-C11-B12-O13 -41° | 6.28

## O=C(/C=C\c1cccs1)OCB(O)O

1: O1-C2-C3-C4 2°; C3-C4-C5-C6 179°; O1-C2-O10-C11 2°; C2-O10-C11-B12 -70°; O10-C11-B12-O13 -20° | 0.00
2: O1-C2-C3-C4 -172°; C3-C4-C5-C6 178°; O1-C2-O10-C11 8°; C2-O10-C11-B12 -73°; O10-C11-B12-O13 52°; hydrogen bond O13-H···O1 1.87 Å | 0.23
3: O1-C2-C3-C4 -1°; C3-C4-C5-C6 -179°; O1-C2-O10-C11 0°; C2-O10-C11-B12 -50°; O10-C11-B12-O13 -45° | 0.86

## O=C(/C=C/c1cccs1)OCS

1: O1-C2-C3-C4 -1°; C3-C4-C5-C6 180°; O1-C2-O10-C11 -1°; C2-O10-C11-S12 -77°; O10-C11-S12-H20 78° | 0.00
2: O1-C2-C3-C4 -2°; C3-C4-C5-C6 -6°; O1-C2-O10-C11 -1°; C2-O10-C11-S12 -78°; O10-C11-S12-H20 78° | 1.14
3: O1-C2-C3-C4 176°; C3-C4-C5-C6 -4°; O1-C2-O10-C11 -2°; C2-O10-C11-S12 -78°; O10-C11-S12-H20 78° | 1.69
4: O1-C2-C3-C4 -1°; C3-C4-C5-C6 180°; O1-C2-O10-C11 1°; C2-O10-C11-S12 -176°; O10-C11-S12-H20 -73° | 2.32
5: O1-C2-C3-C4 -178°; C3-C4-C5-C6 -179°; O1-C2-O10-C11 0°; C2-O10-C11-S12 178°; O10-C11-S12-H20 74° | 2.83